Calculated conformers (isolated molecules, atoms numbered as in the SMILES, hydrogens last, ±0.004 eV)

**COC(=O)COC(=O)[C@@H](/C=N\O)Cc1nnsc1B(O)O**

conformer,shape,ΔE (eV)
1,C1-O2-C3-O4 1°; O2-C3-C5-O6 174°; C3-C5-O6-C7 -71°; C5-O6-C7-O8 -5°; O6-C7-C9-C10 17°,0.000
2,C1-O2-C3-O4 0°; O2-C3-C5-O6 -167°; C3-C5-O6-C7 73°; C5-O6-C7-O8 -3°; O6-C7-C9-C10 144°,0.009
3,C1-O2-C3-O4 -1°; O2-C3-C5-O6 14°; C3-C5-O6-C7 -168°; C5-O6-C7-O8 -9°; O6-C7-C9-C10 172°,0.032
4,C1-O2-C3-O4 -2°; O2-C3-C5-O6 1°; C3-C5-O6-C7 -169°; C5-O6-C7-O8 -3°; O6-C7-C9-C10 -128°,0.038
5,C1-O2-C3-O4 0°; O2-C3-C5-O6 164°; C3-C5-O6-C7 -73°; C5-O6-C7-O8 -1°; O6-C7-C9-C10 -134°,0.127

**COC(=O)COC(=O)C[Si](C)(C)c1cccnn1**

conformer,shape,ΔE (eV)
1,C1-O2-C3-O4 1°; O2-C3-C5-O6 175°; C3-C5-O6-C7 -72°; C5-O6-C7-O8 -6°; O6-C7-C9-Si10 -90°,0.000
2,C1-O2-C3-O4 3°; O2-C3-C5-O6 11°; C3-C5-O6-C7 70°; C5-O6-C7-O8 2°; O6-C7-C9-Si10 86°,0.057
3,C1-O2-C3-O4 -3°; O2-C3-C5-O6 176°; C3-C5-O6-C7 162°; C5-O6-C7-O8 11°; O6-C7-C9-Si10 91°,0.058
4,C1-O2-C3-O4 -1°; O2-C3-C5-O6 -171°; C3-C5-O6-C7 74°; C5-O6-C7-O8 -4°; O6-C7-C9-Si10 -78°,0.079
5,C1-O2-C3-O4 -1°; O2-C3-C5-O6 -173°; C3-C5-O6-C7 73°; C5-O6-C7-O8 2°; O6-C7-C9-Si10 -106°,0.079

**COC(=O)COC(=O)c1c(C(=O)OC)cnnc1C**

conformer,shape,ΔE (eV)
1,C1-O2-C3-O4 0°; O2-C3-C5-O6 -172°; C3-C5-O6-C7 75°; C5-O6-C7-O8 -3°; O6-C7-C9-C10 -81°,0.000
2,C1-O2-C3-O4 3°; O2-C3-C5-O6 14°; C3-C5-O6-C7 72°; C5-O6-C7-O8 -7°; O6-C7-C9-C10 -82°,0.048
3,C1-O2-C3-O4 -1°; O2-C3-C5-O6 172°; C3-C5-O6-C7 148°; C5-O6-C7-O8 14°; O6-C7-C9-C10 56°,0.083
4,C1-O2-C3-O4 0°; O2-C3-C5-O6 -178°; C3-C5-O6-C7 -176°; C5-O6-C7-O8 8°; O6-C7-C9-C10 83°,0.120

**COC(=O)COC(=O)c1cnc(C(=O)[C@@H](C#N)c2nnns2)nc1**

conformer,shape,ΔE (eV)
1,C1-O2-C3-O4 1°; O2-C3-C5-O6 177°; C3-C5-O6-C7 -73°; C5-O6-C7-O8 -7°; O6-C7-C9-C10 -6°,0.000
2,C1-O2-C3-O4 2°; O2-C3-C5-O6 12°; C3-C5-O6-C7 71°; C5-O6-C7-O8 2°; O6-C7-C9-C10 2°,0.036
3,C1-O2-C3-O4 0°; O2-C3-C5-O6 178°; C3-C5-O6-C7 -73°; C5-O6-C7-O8 -6°; O6-C7-C9-C10 179°,0.038
4,C1-O2-C3-O4 2°; O2-C3-C5-O6 11°; C3-C5-O6-C7 70°; C5-O6-C7-O8 3°; O6-C7-C9-C10 3°,0.044
5,C1-O2-C3-O4 0°; O2-C3-C5-O6 -178°; C3-C5-O6-C7 73°; C5-O6-C7-O8 7°; O6-C7-C9-C10 -178°,0.046

**COC(=O)COC(=O)c1ncn[nH]1**

conformer,shape,ΔE (eV)
1,C1-O2-C3-O4 1°; O2-C3-C5-O6 179°; C3-C5-O6-C7 -73°; C5-O6-C7-O8 -4°; O6-C7-C9-N10 3°,0.000
2,C1-O2-C3-O4 2°; O2-C3-C5-O6 11°; C3-C5-O6-C7 71°; C5-O6-C7-O8 1°; O6-C7-C9-N10 -1°,0.028
3,C1-O2-C3-O4 0°; O2-C3-C5-O6 -178°; C3-C5-O6-C7 -75°; C5-O6-C7-O8 -5°; O6-C7-C9-N10 2°,0.044
4,C1-O2-C3-O4 1°; O2-C3-C5-O6 173°; C3-C5-O6-C7 -73°; C5-O6-C7-O8 -5°; O6-C7-C9-N10 172°,0.057
5,C1-O2-C3-O4 4°; O2-C3-C5-O6 13°; C3-C5-O6-C7 70°; C5-O6-C7-O8 3°; O6-C7-C9-N10 -177°,0.088

**COC(=O)CO[C@@H](C[C@@H]1CO[C@H](C#N)C1)S(C)(=O)=O**

conformer,shape,ΔE (eV)
1,C1-O2-C3-O4 -2°; O2-C3-C5-O6 -172°; C3-C5-O6-C7 109°; C5-O6-C7-C8 164°; O6-C7-C8-C9 -84°,0.000
2,C1-O2-C3-O4 0°; O2-C3-C5-O6 -170°; C3-C5-O6-C7 -74°; C5-O6-C7-C8 156°; O6-C7-C8-C9 -74°,0.016
3,C1-O2-C3-O4 -2°; O2-C3-C5-O6 -172°; C3-C5-O6-C7 109°; C5-O6-C7-C8 163°; O6-C7-C8-C9 -177°,0.065
4,C1-O2-C3-O4 0°; O2-C3-C5-O6 176°; C3-C5-O6-C7 75°; C5-O6-C7-C8 85°; O6-C7-C8-C9 -178°,0.152
5,C1-O2-C3-O4 2°; O2-C3-C5-O6 17°; C3-C5-O6-C7 87°; C5-O6-C7-C8 -37°; O6-C7-C8-C9 -172°,0.153